Calculated geometry and vibrations (gas phase, Å, at the energy minimum)

**C=CO[C@H](/C=C\C(F)F)C1CCC1, C10H14F2O**

Frequencies (harmonic, cm-1): 14, 28, 64, 85, 96, 130, 135, 173, 239, 261, 265, 350, 385, 460, 489, 547, 564, 592, 675, 687, 713, 752, 784, 825, 840, 906, 932, 940, 968, 980, 990, 999, 1005, 1023, 1051, 1085, 1132, 1133, 1161, 1164, 1205, 1237, 1251, 1256, 1260, 1263, 1277, 1282, 1325, 1348, 1364, 1376, 1383, 1398, 1449, 1459, 1484, 1492, 1520, 1678, 1720, 3021, 3059, 3069, 3071, 3075, 3112, 3121, 3131, 3142, 3165, 3182, 3191, 3206, 3277
Zero-point energy: 140.8 kcal/mol
Entropy at 298.15 K (vibrations below 60 cm^-1 counted as 60): 485.6 J/(mol K)
Rotational constants (GHz): 0.931, 0.529, 0.378

27
C=CO[C@H](/C=C\C(F)F)C1CCC1 C10H14F2O
C -2.154 1.517 -1.853
C -1.871 0.220 -1.976
O -0.995 -0.521 -1.251
C -0.318 0.139 -0.188
C 0.746 1.047 -0.743
C 1.245 2.139 -0.166
C 0.774 2.694 1.129
F 0.507 4.022 0.990
F 1.757 2.595 2.069
C 0.307 -0.934 0.685
C -0.563 -2.107 1.185
C 0.671 -3.021 1.010
C 1.263 -1.967 0.047
H -2.896 1.938 -2.511
H -1.676 2.172 -1.143
H -2.354 -0.401 -2.717
H -1.059 0.694 0.396
H 1.163 0.716 -1.688
H 2.053 2.690 -0.629
H -0.117 2.217 1.533
H 0.799 -0.439 1.525
H -1.334 -2.346 0.456
H -1.006 -2.023 2.175
H 0.507 -4.023 0.623
H 1.250 -3.083 1.930
H 2.330 -1.766 0.095
H 0.972 -2.171 -0.982

**C#CCC[C@H](CN)C(F)(F)F, C7H10F3N**

Frequencies (harmonic, cm-1): 45, 58, 88, 128, 177, 189, 254, 276, 285, 310, 350, 358, 407, 527, 537, 574, 628, 645, 653, 682, 768, 842, 868, 888, 928, 987, 1037, 1039, 1112, 1125, 1160, 1178, 1213, 1232, 1268, 1296, 1329, 1362, 1363, 1395, 1432, 1437, 1489, 1495, 1530, 1666, 2173, 3022, 3060, 3067, 3071, 3091, 3102, 3128, 3463, 3518, 3602
Zero-point energy: 104.2 kcal/mol
Entropy at 298.15 K (vibrations below 60 cm^-1 counted as 60): 443.6 J/(mol K)
Rotational constants (GHz): 1.571, 0.728, 0.632

21
C#CCC[C@H](CN)C(F)(F)F C7H10F3N
C 1.945 -0.709 2.676
C 1.585 0.161 1.923
C 1.107 1.188 0.998
C -0.351 0.979 0.585
C -0.597 -0.406 -0.009
C 0.333 -0.744 -1.176
N 0.417 0.345 -2.147
C -2.049 -0.558 -0.399
F -2.871 -0.329 0.631
F -2.318 -1.794 -0.844
F -2.410 0.289 -1.380
H 2.273 -1.461 3.349
H 1.737 1.199 0.108
H 1.208 2.165 1.468
H -0.606 1.741 -0.149
H -0.996 1.113 1.453
H -0.436 -1.160 0.765
H 1.328 -0.897 -0.761
H 0.021 -1.700 -1.607
H 1.133 0.140 -2.829
H -0.452 0.438 -2.655

**CCOC(=O)c1cncc(C(=O)CC)c1, C11H13NO3**

Frequencies (harmonic, cm-1): 25, 36, 75, 76, 82, 101, 141, 154, 195, 220, 242, 266, 294, 316, 352, 390, 413, 433, 468, 531, 581, 648, 695, 712, 775, 789, 815, 820, 885, 919, 948, 980, 996, 1010, 1029, 1044, 1069, 1095, 1116, 1143, 1155, 1188, 1191, 1242, 1271, 1290, 1307, 1327, 1340, 1393, 1406, 1424, 1438, 1458, 1466, 1483, 1496, 1502, 1508, 1508, 1528, 1616, 1647, 1751, 1777, 3033, 3054, 3058, 3069, 3072, 3116, 3135, 3136, 3141, 3145, 3201, 3206, 3211
Zero-point energy: 141.8 kcal/mol
Entropy at 298.15 K (vibrations below 60 cm^-1 counted as 60): 517.0 J/(mol K)
Rotational constants (GHz): 1.417, 0.265, 0.225

28
CCOC(=O)c1cncc(C(=O)CC)c1 C11H13NO3
C -0.781 4.916 1.953
C 0.009 3.638 2.056
O -0.536 2.718 1.089
C 0.100 1.545 1.010
O 1.059 1.250 1.681
C -0.507 0.638 0.001
C -1.642 0.975 -0.732
N -2.202 0.163 -1.634
C -1.627 -1.023 -1.827
C -0.483 -1.458 -1.150
C 0.075 -2.810 -1.465
O -0.474 -3.520 -2.281
C 1.327 -3.251 -0.742
C 1.799 -4.625 -1.178
C 0.082 -0.603 -0.215
H -1.835 4.737 2.155
H -0.686 5.350 0.960
H -0.407 5.633 2.681
H 1.064 3.787 1.835
H -0.066 3.186 3.043
H -2.117 1.934 -0.586
H -2.084 -1.678 -2.556
H 2.099 -2.496 -0.913
H 1.122 -3.225 0.332
H 2.702 -4.904 -0.638
H 1.034 -5.375 -0.989
H 2.013 -4.638 -2.244
H 0.964 -0.864 0.354

**CCCC(C)(C)C(C)C, C9H20**

Frequencies (harmonic, cm-1): 44, 88, 106, 169, 204, 233, 242, 246, 273, 292, 305, 328, 362, 387, 407, 440, 488, 559, 702, 747, 853, 885, 909, 929, 947, 954, 968, 981, 1014, 1052, 1070, 1098, 1124, 1147, 1195, 1223, 1246, 1270, 1295, 1330, 1343, 1365, 1371, 1400, 1404, 1406, 1415, 1416, 1427, 1482, 1492, 1494, 1499, 1501, 1507, 1509, 1514, 1518, 1519, 1520, 1528, 3010, 3017, 3028, 3032, 3032, 3036, 3040, 3041, 3049, 3078, 3098, 3100, 3102, 3107, 3108, 3111, 3113, 3118, 3120, 3126
Zero-point energy: 171.8 kcal/mol
Entropy at 298.15 K (vibrations below 60 cm^-1 counted as 60): 438.1 J/(mol K)
Rotational constants (GHz): 2.150, 1.017, 0.897

29
CCCC(C)(C)C(C)C C9H20
C 2.822 -1.898 -0.414
C 1.555 -1.123 -0.752
C 1.168 -0.168 0.370
C -0.061 0.726 0.129
C -0.264 1.565 1.392
C 0.232 1.677 -1.035
C -1.311 -0.129 -0.203
C -2.570 0.703 -0.441
C -1.615 -1.198 0.844
H 2.684 -2.493 0.489
H 3.656 -1.219 -0.237
H 3.105 -2.573 -1.221
H 1.709 -0.565 -1.677
H 0.743 -1.827 -0.946
H 1.020 -0.744 1.288
H 2.019 0.491 0.570
H -1.091 2.266 1.284
H -0.454 0.941 2.265
H 0.636 2.147 1.594
H -0.515 2.466 -1.100
H 0.246 1.150 -1.990
H 1.204 2.155 -0.898
H -1.087 -0.643 -1.143
H -3.392 0.050 -0.735
H -2.878 1.223 0.466
H -2.438 1.442 -1.229
H -0.787 -1.891 0.986
H -1.849 -0.748 1.809
H -2.484 -1.780 0.538

**O=S(=O)(c1ncn[nH]1)c1nnc(S)[nH]1, C4H4N6O2S2**

Frequencies (harmonic, cm-1): 26, 43, 56, 124, 142, 167, 174, 239, 254, 314, 341, 347, 382, 472, 512, 576, 582, 627, 648, 697, 703, 712, 731, 910, 924, 971, 1008, 1017, 1033, 1075, 1125, 1144, 1193, 1208, 1275, 1306, 1368, 1387, 1414, 1420, 1476, 1483, 1515, 1539, 2714, 3283, 3636, 3645
Zero-point energy: 68.5 kcal/mol
Entropy at 298.15 K (vibrations below 60 cm^-1 counted as 60): 469.6 J/(mol K)
Rotational constants (GHz): 1.112, 0.332, 0.304

18
O=S(=O)(c1ncn[nH]1)c1nnc(S)[nH]1 C4H4N6O2S2
O 1.252 -1.123 1.823
S 1.304 -0.819 0.431
O 2.264 -1.391 -0.452
C 1.458 0.913 0.216
N 0.796 1.855 0.853
C 1.283 2.981 0.270
N 2.192 2.777 -0.674
N 2.286 1.440 -0.698
C -0.313 -1.126 -0.158
N -0.713 -1.110 -1.399
N -2.065 -1.352 -1.383
C -2.421 -1.498 -0.123
S -4.025 -1.830 0.462
N -1.349 -1.359 0.696
H 0.967 3.971 0.545
H 2.901 0.956 -1.331
H -4.528 -1.865 -0.777
H -1.290 -1.418 1.699

**C=C[C@H](N/C=C/CC)OC, C8H15NO**

Frequencies (harmonic, cm-1): 44, 59, 92, 98, 107, 137, 198, 222, 227, 269, 298, 362, 406, 459, 495, 555, 589, 666, 724, 787, 823, 912, 920, 958, 963, 988, 1029, 1041, 1051, 1095, 1114, 1145, 1186, 1209, 1222, 1236, 1273, 1301, 1316, 1334, 1350, 1374, 1397, 1411, 1451, 1474, 1489, 1498, 1504, 1506, 1515, 1520, 1690, 1733, 3007, 3025, 3035, 3058, 3068, 3068, 3110, 3117, 3125, 3143, 3153, 3166, 3174, 3246, 3569
Zero-point energy: 138.5 kcal/mol
Entropy at 298.15 K (vibrations below 60 cm^-1 counted as 60): 458.0 J/(mol K)
Rotational constants (GHz): 2.477, 0.571, 0.501

25
C=C[C@H](N/C=C/CC)OC C8H15NO
C -2.240 -1.723 2.294
C -0.940 -1.580 2.543
C -0.015 -0.620 1.845
N -0.576 -0.164 0.610
C 0.161 0.772 -0.118
C 0.188 0.876 -1.449
C 0.904 1.969 -2.180
C -0.052 2.896 -2.927
O 1.291 -1.183 1.735
C 1.365 -2.275 0.841
H -2.738 -1.130 1.540
H -2.836 -2.425 2.857
H -0.464 -2.166 3.320
H 0.153 0.252 2.479
H -0.970 -0.903 0.047
H 0.716 1.469 0.500
H -0.367 0.159 -2.048
H 1.500 2.546 -1.470
H 1.607 1.534 -2.895
H -0.660 2.333 -3.635
H -0.728 3.390 -2.230
H 0.489 3.661 -3.484
H 0.658 -3.066 1.107
H 2.376 -2.664 0.910
H 1.178 -1.960 -0.189